# Electron affinities of radicals (calculated, gas phase, 298.15 K, machine-learned potential, ±0.5 kcal/mol)

| radical | anion | electron affinity (kcal/mol) |
| --- | --- | --- |
| CP(C)C1=CC(c2ccc([N+](=O)[O-])cc2)=N[N]1 | CP(C)c1cc(-c2ccc([N+](=O)[O-])cc2)n[n-]1 | 81.9 |
| [NH]c1cc(O)cc(Cl)n1 | [NH-]c1cc(O)cc(Cl)n1 | 56.8 |
| Nc1cc([O])cc(Cl)n1 | Nc1cc([O-])cc(Cl)n1 | 74.9 |